**Computed bond dissociation enthalpies (gas phase, 298.15 K, some bonds left out, machine-learned potential, ±1.6 kJ/mol)**

**OC(F)S**

bond: radicals formed, bond dissociation enthalpy (kJ/mol)
C-O: hydroxyl radical ([OH]) + F[CH]S, 416.8
C-F: O[CH]S + fluorine atom ([F]), 469.2
C-S: O[CH]F + sulfanyl radical ([SH]), 309.7
O-H: [O]C(F)S + hydrogen atom ([H]), 430.6
C-H: O[C](F)S + hydrogen atom ([H]), 406.8
S-H: OC(F)[S] + hydrogen atom ([H]), 375.2

**OC(O)S**

C-O: hydroxyl radical ([OH]) + O[CH]S, 395.5
C-S: O[CH]O + sulfanyl radical ([SH]), 310.0
C-H: O[C](O)S + hydrogen atom ([H]), 390.8
S-H: OC(O)[S] + hydrogen atom ([H]), 371.9

**OC(S)Br**

C-O: hydroxyl radical ([OH]) + S[CH]Br, 381.3
C-S: O[CH]Br + sulfanyl radical ([SH]), 295.7
C-Br: O[CH]S + bromine atom ([Br]), 265.4
O-H: [O]C(S)Br + hydrogen atom ([H]), 432.9
C-H: O[C](S)Br + hydrogen atom ([H]), 398.0
S-H: OC([S])Br + hydrogen atom ([H]), 358.8

**OC(S)C(F)(F)F**

C-O: hydroxyl radical ([OH]) + FC(F)(F)[CH]S, 368.0
C-S: O[CH]C(F)(F)F + sulfanyl radical ([SH]), 292.5
C-C: O[CH]S + F[C](F)F, 373.9
C-F: OC(S)[C](F)F + fluorine atom ([F]), 524.5
O-H: [O]C(S)C(F)(F)F + hydrogen atom ([H]), 439.2
C-H: O[C](S)C(F)(F)F + hydrogen atom ([H]), 392.4
S-H: OC([S])C(F)(F)F + hydrogen atom ([H]), 372.0